Calculated electron affinities of radicals (isolated molecules, 298.15 K, ±0.02 eV)

| radical | anion | electron affinity (eV) |
| --- | --- | --- |
| CC(C)C=CN(C)Cc1ccc([NH])cc1 | CC(C)C=CN(C)Cc1ccc([NH-])cc1 | 1.773 |
| CC(C)CN(C)C=CCC[O] | CC(C)CN(C)C=CCC[O-] | 1.915 |
| [CH2]C(=O)OC=CN(C)Cc1cccs1 | [CH2-]C(=O)OC=CN(C)Cc1cccs1 | 2.010 |
| [CH2]C(=O)OCN(C)C=CF | [CH2-]C(=O)OCN(C)C=CF | 2.085 |
| CC=CN(C)C[O] | CC=CN(C)C[O-] | 2.274 |
| CC(C)C=CN(C)C[S] | CC(C)C=CN(C)C[S-] | 2.279 |
| [CH2]C(=O)OC=CN(C)Cc1ccc([N+](=O)[O-])cc1 | [CH2-]C(=O)OC=CN(C)Cc1ccc([N+](=O)[O-])cc1 | 2.400 |